**Computed isomers (isolated molecules, 298.15 K)**

C7H13BrN2OS (±0.2 kcal/mol)

{"isomer": "N[C@H]1CC[C@H](/C(Br)=N/O)[C@@H](S)C1", "enthalpy_above_the_lowest_of_these_kcal_per_mol": 0.0}
{"isomer": "N[C@H]1CC[C@H](/C(Br)=N/O)[C@H](S)C1", "enthalpy_above_the_lowest_of_these_kcal_per_mol": 1.5}
{"isomer": "N[C@H]1CC[C@H](/C(Br)=N\\O)[C@@H](S)C1", "enthalpy_above_the_lowest_of_these_kcal_per_mol": 2.9}
{"isomer": "N[C@H]1CC[C@H](/C(Br)=N\\O)[C@H](S)C1", "enthalpy_above_the_lowest_of_these_kcal_per_mol": 5.4}

C5H10O2 (±0.3 kcal/mol)

{"isomer": "CCCCC(=O)O", "enthalpy_above_the_lowest_of_these_kcal_per_mol": 0.0}
{"isomer": "CCOC(=O)CC", "enthalpy_above_the_lowest_of_these_kcal_per_mol": 7.2}
{"isomer": "CCC(=O)CCO", "enthalpy_above_the_lowest_of_these_kcal_per_mol": 18.1}
{"isomer": "C=C(C)C(C)(O)O", "enthalpy_above_the_lowest_of_these_kcal_per_mol": 22.2}
{"isomer": "C/C=C(\\O)CCO", "enthalpy_above_the_lowest_of_these_kcal_per_mol": 29.3}
{"isomer": "OCOCC1CC1", "enthalpy_above_the_lowest_of_these_kcal_per_mol": 48.0}

C8H7NO (±0.5 kcal/mol)

{"isomer": "COc1ccc(C#N)cc1", "enthalpy_above_the_lowest_of_these_kcal_per_mol": 0.0}
{"isomer": "N#C/C=C/C=C/C=C/C=O", "enthalpy_above_the_lowest_of_these_kcal_per_mol": 27.7}
{"isomer": "C#CC(=C)CO/C=C/C#N", "enthalpy_above_the_lowest_of_these_kcal_per_mol": 66.5}

C14H22S2 (±0.3 kcal/mol)

{"isomer": "C=C[C@H]1CC[C@H]2[C@@H](C1)SCC[C@]2(C=C)SC", "enthalpy_above_the_lowest_of_these_kcal_per_mol": 0.0}
{"isomer": "C=C[C@H]1CC[C@H]2[C@H](C1)SCC[C@]2(C=C)SC", "enthalpy_above_the_lowest_of_these_kcal_per_mol": 1.8}
{"isomer": "C=C[C@H]1CC[C@@H]2[C@H](C1)SCC[C@@]2(C=C)SC", "enthalpy_above_the_lowest_of_these_kcal_per_mol": 4.9}
{"isomer": "C=C[C@H]1CC[C@@H]2[C@H](C1)SCC[C@]2(C=C)SC", "enthalpy_above_the_lowest_of_these_kcal_per_mol": 8.5}

C7H7F3O (±0.2 kcal/mol)

{"isomer": "C=C/C=C/C(=O)CC(F)(F)F", "enthalpy_above_the_lowest_of_these_kcal_per_mol": 0.0}
{"isomer": "C=C/C=C\\C(=O)CC(F)(F)F", "enthalpy_above_the_lowest_of_these_kcal_per_mol": 1.8}

C9H8BrClN6O2S (±0.3 kcal/mol)

{"isomer": "C#CN[C@](C)(Cl)Oc1oc([C@H](N)c2nnns2)nc1Br", "enthalpy_above_the_lowest_of_these_kcal_per_mol": 0.0}
{"isomer": "C#CN[C@](C)(Cl)Oc1oc([C@@H](N)c2nnns2)nc1Br", "enthalpy_above_the_lowest_of_these_kcal_per_mol": 2.0}

C10H11FO3S (±0.2 kcal/mol)

{"isomer": "CS(=O)(=O)/C=C(\\O)Cc1ccc(F)cc1", "enthalpy_above_the_lowest_of_these_kcal_per_mol": 0.0}
{"isomer": "CS(=O)(=O)/C=C(/O)Cc1ccc(F)cc1", "enthalpy_above_the_lowest_of_these_kcal_per_mol": 6.9}

C12H19F3O2S (±0.3 kcal/mol)

{"isomer": "C[C@H]1[C@H](C=O)[C@@](C)(C(F)F)[C@H](S)C[C@]1(F)CCO", "enthalpy_above_the_lowest_of_these_kcal_per_mol": 0.0}
{"isomer": "C[C@H]1[C@H](C=O)[C@](C)(C(F)F)[C@H](S)C[C@]1(F)CCO", "enthalpy_above_the_lowest_of_these_kcal_per_mol": 2.4}
{"isomer": "C[C@H]1[C@H](C=O)[C@@](C)(C(F)F)[C@H](S)C[C@@]1(F)CCO", "enthalpy_above_the_lowest_of_these_kcal_per_mol": 2.9}
{"isomer": "C[C@H]1[C@@H](C=O)[C@](C)(C(F)F)[C@H](S)C[C@]1(F)CCO", "enthalpy_above_the_lowest_of_these_kcal_per_mol": 5.5}